# Calculated conformers (gas phase, atoms numbered as in the SMILES, hydrogens last, machine-learned potential, ±0.4 kJ/mol)

## N#CCCC(=S)OCBr

{"conformer": "1", "shape": "C2-C3-C4-C5 68°; C3-C4-C5-S6 21°; C4-C5-O7-C8 -175°; C5-O7-C8-Br9 83°", "energy_above_the_lowest_kj_per_mol": 0.0}
{"conformer": "2", "shape": "C2-C3-C4-C5 -177°; C3-C4-C5-S6 -94°; C4-C5-O7-C8 -173°; C5-O7-C8-Br9 83°", "energy_above_the_lowest_kj_per_mol": 1.8}
{"conformer": "3", "shape": "C2-C3-C4-C5 -58°; C3-C4-C5-S6 138°; C4-C5-O7-C8 -179°; C5-O7-C8-Br9 84°", "energy_above_the_lowest_kj_per_mol": 3.3}
{"conformer": "4", "shape": "C2-C3-C4-C5 179°; C3-C4-C5-S6 105°; C4-C5-O7-C8 -179°; C5-O7-C8-Br9 82°", "energy_above_the_lowest_kj_per_mol": 4.0}
{"conformer": "5", "shape": "C2-C3-C4-C5 69°; C3-C4-C5-S6 95°; C4-C5-O7-C8 173°; C5-O7-C8-Br9 -81°", "energy_above_the_lowest_kj_per_mol": 5.5}

## N#CCCC(=S)OCC(=O)O

{"conformer": "1", "shape": "C2-C3-C4-C5 177°; C3-C4-C5-S6 98°; C4-C5-O7-C8 170°; C5-O7-C8-C9 -75°; O7-C8-C9-O10 -7°", "energy_above_the_lowest_kj_per_mol": 0.0}
{"conformer": "2", "shape": "C2-C3-C4-C5 -75°; C3-C4-C5-S6 -109°; C4-C5-O7-C8 -167°; C5-O7-C8-C9 74°; O7-C8-C9-O10 1°", "energy_above_the_lowest_kj_per_mol": 3.7}
{"conformer": "3", "shape": "C2-C3-C4-C5 -58°; C3-C4-C5-S6 138°; C4-C5-O7-C8 -177°; C5-O7-C8-C9 76°; O7-C8-C9-O10 9°", "energy_above_the_lowest_kj_per_mol": 4.0}
{"conformer": "4", "shape": "C2-C3-C4-C5 178°; C3-C4-C5-S6 103°; C4-C5-O7-C8 -179°; C5-O7-C8-C9 76°; O7-C8-C9-O10 8°", "energy_above_the_lowest_kj_per_mol": 5.1}
{"conformer": "5", "shape": "C2-C3-C4-C5 60°; C3-C4-C5-S6 93°; C4-C5-O7-C8 176°; C5-O7-C8-C9 -169°; O7-C8-C9-O10 -152°; hydrogen bond O11-H···N1 2.11 Å", "energy_above_the_lowest_kj_per_mol": 8.7}

## N#CCCC(=S)OCC(F)(F)F

{"conformer": "1", "shape": "C2-C3-C4-C5 -67°; C3-C4-C5-S6 -18°; C4-C5-O7-C8 179°; C5-O7-C8-C9 -176°; O7-C8-C9-F10 -60°", "energy_above_the_lowest_kj_per_mol": 0.0}
{"conformer": "2", "shape": "C2-C3-C4-C5 60°; C3-C4-C5-S6 -127°; C4-C5-O7-C8 -179°; C5-O7-C8-C9 -179°; O7-C8-C9-F10 -180°", "energy_above_the_lowest_kj_per_mol": 2.1}
{"conformer": "3", "shape": "C2-C3-C4-C5 179°; C3-C4-C5-S6 103°; C4-C5-O7-C8 177°; C5-O7-C8-C9 -179°; O7-C8-C9-F10 -62°", "energy_above_the_lowest_kj_per_mol": 2.5}
{"conformer": "4", "shape": "C2-C3-C4-C5 59°; C3-C4-C5-S6 75°; C4-C5-O7-C8 176°; C5-O7-C8-C9 108°; O7-C8-C9-F10 -60°", "energy_above_the_lowest_kj_per_mol": 5.6}
{"conformer": "5", "shape": "C2-C3-C4-C5 179°; C3-C4-C5-S6 106°; C4-C5-O7-C8 174°; C5-O7-C8-C9 -104°; O7-C8-C9-F10 -61°", "energy_above_the_lowest_kj_per_mol": 5.9}

## N#CCCC(=S)OCC=O

{"conformer": "1", "shape": "C2-C3-C4-C5 178°; C3-C4-C5-S6 99°; C4-C5-O7-C8 170°; C5-O7-C8-C9 -76°; O7-C8-C9-O10 -3°", "energy_above_the_lowest_kj_per_mol": 0.0}
{"conformer": "2", "shape": "C2-C3-C4-C5 69°; C3-C4-C5-S6 22°; C4-C5-O7-C8 -172°; C5-O7-C8-C9 77°; O7-C8-C9-O10 3°", "energy_above_the_lowest_kj_per_mol": 0.4}
{"conformer": "3", "shape": "C2-C3-C4-C5 -58°; C3-C4-C5-S6 138°; C4-C5-O7-C8 -177°; C5-O7-C8-C9 77°; O7-C8-C9-O10 7°", "energy_above_the_lowest_kj_per_mol": 3.5}
{"conformer": "4", "shape": "C2-C3-C4-C5 -59°; C3-C4-C5-S6 -82°; C4-C5-O7-C8 -174°; C5-O7-C8-C9 164°; O7-C8-C9-O10 157°", "energy_above_the_lowest_kj_per_mol": 4.8}
{"conformer": "5", "shape": "C2-C3-C4-C5 -178°; C3-C4-C5-S6 -103°; C4-C5-O7-C8 178°; C5-O7-C8-C9 -77°; O7-C8-C9-O10 -3°", "energy_above_the_lowest_kj_per_mol": 4.9}

## N#CCCC(=S)OCCO

{"conformer": "1", "shape": "C2-C3-C4-C5 -64°; C3-C4-C5-S6 -100°; C4-C5-O7-C8 -175°; C5-O7-C8-C9 167°; O7-C8-C9-O10 -71°; hydrogen bond O10-H···N1 2.15 Å", "energy_above_the_lowest_kj_per_mol": 0.0}
{"conformer": "2", "shape": "C2-C3-C4-C5 -67°; C3-C4-C5-S6 -156°; C4-C5-O7-C8 173°; C5-O7-C8-C9 -175°; O7-C8-C9-O10 65°; hydrogen bond O10-H···N1 2.22 Å", "energy_above_the_lowest_kj_per_mol": 3.6}
{"conformer": "3", "shape": "C2-C3-C4-C5 -56°; C3-C4-C5-S6 132°; C4-C5-O7-C8 178°; C5-O7-C8-C9 180°; O7-C8-C9-O10 -66°", "energy_above_the_lowest_kj_per_mol": 13.0}
{"conformer": "4", "shape": "C2-C3-C4-C5 178°; C3-C4-C5-S6 102°; C4-C5-O7-C8 179°; C5-O7-C8-C9 89°; O7-C8-C9-O10 65°", "energy_above_the_lowest_kj_per_mol": 15.5}

## N#CCCC(=S)OCCc1ccccc1

{"conformer": "1", "shape": "C2-C3-C4-C5 -68°; C3-C4-C5-S6 117°; C4-C5-O7-C8 178°; C5-O7-C8-C9 -84°; O7-C8-C9-C10 -54°", "energy_above_the_lowest_kj_per_mol": 0.0}
{"conformer": "2", "shape": "C2-C3-C4-C5 175°; C3-C4-C5-S6 106°; C4-C5-O7-C8 172°; C5-O7-C8-C9 -164°; O7-C8-C9-C10 60°", "energy_above_the_lowest_kj_per_mol": 0.7}
{"conformer": "3", "shape": "C2-C3-C4-C5 176°; C3-C4-C5-S6 108°; C4-C5-O7-C8 174°; C5-O7-C8-C9 -169°; O7-C8-C9-C10 61°", "energy_above_the_lowest_kj_per_mol": 0.7}
{"conformer": "4", "shape": "C2-C3-C4-C5 61°; C3-C4-C5-S6 89°; C4-C5-O7-C8 174°; C5-O7-C8-C9 -174°; O7-C8-C9-C10 -62°", "energy_above_the_lowest_kj_per_mol": 2.2}
{"conformer": "5", "shape": "C2-C3-C4-C5 -178°; C3-C4-C5-S6 -109°; C4-C5-O7-C8 -175°; C5-O7-C8-C9 77°; O7-C8-C9-C10 44°", "energy_above_the_lowest_kj_per_mol": 2.4}